Calculated conformers of OC/N=C/[SiH3] (isolated molecules, atoms numbered as in the SMILES, hydrogens last, from a machine-learned potential, ±0.4 kJ/mol):

conformer: shape, ΔE (kJ/mol)
1: H6-O1-C2-N3 -47°; O1-C2-N3-C4 -135°, 0.0
2: H6-O1-C2-N3 175°; O1-C2-N3-C4 0°, 0.2
3: H6-O1-C2-N3 2°; O1-C2-N3-C4 179°, 7.3
4: H6-O1-C2-N3 -178°; O1-C2-N3-C4 179°, 19.4